Proton affinities, calculated (gas phase, 298.15 K, ±0.6 kcal/mol):

**CN(C)c1c(F)cccc1[N+](=O)[O-]**

ion formed	atom	proton affinity (kcal/mol)
C[NH+](C)c1c(F)cccc1[N+](=O)[O-]	N	224.2

**CN(C)c1cccc(Br)c1Cl**

ion formed	atom	proton affinity (kcal/mol)
C[NH+](C)c1cccc(Br)c1Cl	N	223.9

**CN(C)c1cccc(C#N)c1S(C)(=O)=O**

ion formed	atom	proton affinity (kcal/mol)
C[NH+](C)c1cccc(C#N)c1S(C)(=O)=O	N	226.3
CN(C)c1cccc(C#[NH+])c1S(C)(=O)=O	N	204.0